Conformers (calculated, gas phase, atoms numbered as in the SMILES, hydrogens last, machine-learned potential, ±0.004 eV)

C1CCOCNC1:

| conformer | shape | energy above the lowest (eV) |
| --- | --- | --- |
| 1 | differs in other angles | 0.000 |
| 2 | differs in other angles | 0.029 |
| 3 | differs in other angles | 0.106 |
| 4 | differs in other angles | 0.163 |
| 5 | differs in other angles | 0.205 |

O=C(CF)OCc1ccc(Cl)cc1:

| conformer | shape | energy above the lowest (eV) |
| --- | --- | --- |
| 1 | O1-C2-C3-F4 3°; O1-C2-O5-C6 3°; C2-O5-C6-C7 85°; O5-C6-C7-C8 86° | 0.000 |
| 2 | O1-C2-C3-F4 -180°; O1-C2-O5-C6 3°; C2-O5-C6-C7 83°; O5-C6-C7-C8 77° | 0.007 |
| 3 | O1-C2-C3-F4 -1°; O1-C2-O5-C6 0°; C2-O5-C6-C7 180°; O5-C6-C7-C8 89° | 0.039 |
| 4 | O1-C2-C3-F4 -1°; O1-C2-O5-C6 0°; C2-O5-C6-C7 -179°; O5-C6-C7-C8 -94° | 0.039 |
| 5 | O1-C2-C3-F4 171°; O1-C2-O5-C6 -1°; C2-O5-C6-C7 179°; O5-C6-C7-C8 41° | 0.047 |

Fc1cccc(Cc2ccco2)c1:

| conformer | shape | energy above the lowest (eV) |
| --- | --- | --- |
| 1 | C5-C6-C7-C8 93°; C6-C7-C8-C9 -1° | 0.000 |
| 2 | C5-C6-C7-C8 86°; C6-C7-C8-C9 -1° | 0.000 |
| 3 | C5-C6-C7-C8 135°; C6-C7-C8-C9 112° | 0.009 |
| 4 | C5-C6-C7-C8 -99°; C6-C7-C8-C9 109° | 0.020 |
| 5 | C5-C6-C7-C8 -123°; C6-C7-C8-C9 99° | 0.025 |

COC(=O)CNS(=O)(=O)c1cccc(C(=O)O)c1:

| conformer | shape | energy above the lowest (eV) |
| --- | --- | --- |
| 1 | C1-O2-C3-O4 3°; O2-C3-C5-N6 29°; C3-C5-N6-S7 87°; C5-N6-S7-O8 -173°; N6-S7-C10-C11 104° | 0.000 |
| 2 | C1-O2-C3-O4 -3°; O2-C3-C5-N6 -30°; C3-C5-N6-S7 -83°; C5-N6-S7-O8 179°; N6-S7-C10-C11 -93° | 0.002 |
| 3 | C1-O2-C3-O4 1°; O2-C3-C5-N6 -172°; C3-C5-N6-S7 -151°; C5-N6-S7-O8 158°; N6-S7-C10-C11 -80° | 0.032 |
| 4 | C1-O2-C3-O4 -1°; O2-C3-C5-N6 171°; C3-C5-N6-S7 151°; C5-N6-S7-O8 -25°; N6-S7-C10-C11 77° | 0.032 |
| 5 | C1-O2-C3-O4 -1°; O2-C3-C5-N6 -162°; C3-C5-N6-S7 84°; C5-N6-S7-O8 -159°; N6-S7-C10-C11 68° | 0.049 |

c1ccc2c(c1)COC[C@@H]2CCCC1SCCCS1:

| conformer | shape | energy above the lowest (eV) |
| --- | --- | --- |
| 1 | C9-C10-C11-C12 -71°; C10-C11-C12-C13 175°; C11-C12-C13-C14 57°; C12-C13-C14-S15 179°; C13 on C14 equatorial | 0.000 |
| 2 | C9-C10-C11-C12 70°; C10-C11-C12-C13 180°; C11-C12-C13-C14 -56°; C12-C13-C14-S15 180°; C13 on C14 axial | 0.024 |
| 3 | C9-C10-C11-C12 59°; C10-C11-C12-C13 174°; C11-C12-C13-C14 -179°; C12-C13-C14-S15 63°; C13 on C14 equatorial | 0.028 |
| 4 | C9-C10-C11-C12 179°; C10-C11-C12-C13 -65°; C11-C12-C13-C14 178°; C12-C13-C14-S15 62°; C13 on C14 axial | 0.052 |
| 5 | C9-C10-C11-C12 -174°; C10-C11-C12-C13 90°; C11-C12-C13-C14 167°; C12-C13-C14-S15 59°; C13 on C14 axial | 0.055 |

COc1cccc(S(=O)(=O)NCCN)c1:

| conformer | shape | energy above the lowest (eV) |
| --- | --- | --- |
| 1 | C1-O2-C3-C4 -179°; C6-C7-S8-O9 170°; C7-S8-N11-C12 -61°; S8-N11-C12-C13 99°; N11-C12-C13-N14 54° | 0.000 |
| 2 | C1-O2-C3-C4 -180°; C6-C7-S8-O9 145°; C7-S8-N11-C12 83°; S8-N11-C12-C13 175°; N11-C12-C13-N14 -58° | 0.034 |
| 3 | C1-O2-C3-C4 180°; C6-C7-S8-O9 -172°; C7-S8-N11-C12 83°; S8-N11-C12-C13 176°; N11-C12-C13-N14 -58° | 0.045 |
| 4 | C1-O2-C3-C4 -179°; C6-C7-S8-O9 19°; C7-S8-N11-C12 -52°; S8-N11-C12-C13 -81°; N11-C12-C13-N14 84°; hydrogen bond N14-H···O10 2.07 Å | 0.055 |
| 5 | C1-O2-C3-C4 -180°; C6-C7-S8-O9 29°; C7-S8-N11-C12 -61°; S8-N11-C12-C13 -161°; N11-C12-C13-N14 -53° | 0.055 |